Conformers (calculated, isolated molecules, atoms numbered as in the SMILES, hydrogens last, from a machine-learned potential, ±0.004 eV):

**O[C@@H](CF)[C@@H](O)CCc1ccccc1**

conformer,shape,energy above the lowest (eV)
1,H15-O1-C2-C3 -49°; O1-C2-C3-F4 60°; O1-C2-C5-O6 52°; C2-C5-O6-H20 -42°; C2-C5-C7-C8 -176°; hydrogen bond O6-H···O1 2.17 Å,0.000
2,H15-O1-C2-C3 57°; O1-C2-C3-F4 -56°; O1-C2-C5-O6 56°; C2-C5-O6-H20 -46°; C2-C5-C7-C8 -177°; hydrogen bond O6-H···O1 2.17 Å,0.011
3,H15-O1-C2-C3 -92°; O1-C2-C3-F4 73°; O1-C2-C5-O6 -47°; C2-C5-O6-H20 -64°; C2-C5-C7-C8 179°; hydrogen bond O1-H···O6 2.13 Å,0.014
4,H15-O1-C2-C3 -90°; O1-C2-C3-F4 71°; O1-C2-C5-O6 -50°; C2-C5-O6-H20 -61°; C2-C5-C7-C8 64°; hydrogen bond O1-H···O6 2.18 Å,0.044
5,H15-O1-C2-C3 -51°; O1-C2-C3-F4 62°; O1-C2-C5-O6 56°; C2-C5-O6-H20 -43°; C2-C5-C7-C8 -55°; hydrogen bond O6-H···O1 2.23 Å,0.052

**CP(C)/C=N/OC(=O)CCl**

conformer,shape,energy above the lowest (eV)
1,C1-P2-C4-N5 -19°; C4-N5-O6-C7 -171°; N5-O6-C7-O8 -175°; O6-C7-C9-Cl10 71°,0.000
2,C1-P2-C4-N5 -122°; C4-N5-O6-C7 179°; N5-O6-C7-O8 179°; O6-C7-C9-Cl10 -180°,0.005
3,C1-P2-C4-N5 18°; C4-N5-O6-C7 174°; N5-O6-C7-O8 1°; O6-C7-C9-Cl10 67°,0.008
4,C1-P2-C4-N5 -19°; C4-N5-O6-C7 -180°; N5-O6-C7-O8 0°; O6-C7-C9-Cl10 180°,0.010
5,C1-P2-C4-N5 -119°; C4-N5-O6-C7 -170°; N5-O6-C7-O8 8°; O6-C7-C9-Cl10 75°,0.015

**CP(C)/C=N\OC(=O)CCl**

conformer,shape,energy above the lowest (eV)
1,C1-P2-C4-N5 163°; C4-N5-O6-C7 178°; N5-O6-C7-O8 178°; O6-C7-C9-Cl10 -179°,0.000
2,C1-P2-C4-N5 167°; C4-N5-O6-C7 180°; N5-O6-C7-O8 0°; O6-C7-C9-Cl10 -59°,0.007
3,C1-P2-C4-N5 -59°; C4-N5-O6-C7 173°; N5-O6-C7-O8 175°; O6-C7-C9-Cl10 -74°,0.017
4,C1-P2-C4-N5 -164°; C4-N5-O6-C7 -172°; N5-O6-C7-O8 -172°; O6-C7-C9-Cl10 72°,0.025

**CO/C=C/CCCO**

conformer,shape,energy above the lowest (eV)
1,C1-O2-C3-C4 0°; C3-C4-C5-C6 122°; C4-C5-C6-C7 -64°; C5-C6-C7-O8 73°; C6-C7-O8-H20 -59°,0.000
2,C1-O2-C3-C4 -1°; C3-C4-C5-C6 114°; C4-C5-C6-C7 -66°; C5-C6-C7-O8 -62°; C6-C7-O8-H20 178°,0.013
3,C1-O2-C3-C4 0°; C3-C4-C5-C6 116°; C4-C5-C6-C7 176°; C5-C6-C7-O8 62°; C6-C7-O8-H20 180°,0.034
4,C1-O2-C3-C4 0°; C3-C4-C5-C6 117°; C4-C5-C6-C7 177°; C5-C6-C7-O8 65°; C6-C7-O8-H20 -69°,0.048
5,C1-O2-C3-C4 0°; C3-C4-C5-C6 120°; C4-C5-C6-C7 -65°; C5-C6-C7-O8 179°; C6-C7-O8-H20 60°,0.049